# Reaction energies, calculated (gas phase, 298.15 K, ±0.02 to 0.05 eV)

reaction	type	reaction enthalpy (eV)	ΔG (eV)
CSc1ncc(Cl)c2nnccc12 + Cl → CSc1nccc2nnccc12 + ClCl	reverse of the chlorination of the aromatic ring	1.114	1.095
CS(=O)c1nccc2nnccc12 + O → CSc1nccc2nnccc12 + OO	reverse of the oxidation of the sulfur atom with hydrogen peroxide	1.948	1.880
CSc1nccc2nnc([N+](=O)[O-])cc12 + O → CSc1nccc2nnccc12 + O[N+](=O)[O-]	reverse of the nitration of the aromatic ring with nitric acid	1.088	1.032
CSc1nccc2nncc(Cl)c12 + Cl → CSc1nccc2nnccc12 + ClCl	reverse of the chlorination of the aromatic ring	1.042	1.001
CSc1nccc2nncc([N+](=O)[O-])c12 + O → CSc1nccc2nnccc12 + O[N+](=O)[O-]	reverse of the nitration of the aromatic ring with nitric acid	0.755	0.700
ClCSc1nccc2nnccc12 + Cl → CSc1nccc2nnccc12 + ClCl	reverse of the chlorination of a saturated carbon	1.089	1.051
ClCSc1nccnn1 + Cl → CSc1nccnn1 + ClCl	reverse of the chlorination of a saturated carbon	1.076	1.051
CSc1nncc([N+](=O)[O-])n1 + O → CSc1nccnn1 + O[N+](=O)[O-]	reverse of the nitration of the aromatic ring with nitric acid	1.050	0.997
CSc1nncc(Cl)n1 + Cl → CSc1nccnn1 + ClCl	reverse of the chlorination of the aromatic ring	1.315	1.294
CSc1ncc(Cl)nn1 + Cl → CSc1nccnn1 + ClCl	reverse of the chlorination of the aromatic ring	1.221	1.201
CS(=O)c1nccnn1 + O → CSc1nccnn1 + OO	reverse of the oxidation of the sulfur atom with hydrogen peroxide	1.831	1.780
CSc1ncc([N+](=O)[O-])nn1 + O → CSc1nccnn1 + O[N+](=O)[O-]	reverse of the nitration of the aromatic ring with nitric acid	1.039	0.986
CSc1ncnn1C#CC(O)O → CSc1ncnn1C#CC=O + O	reverse of the hydration of the carbonyl group	0.198	-0.301
CS(=O)c1ncnn1C#CC=O + O → CSc1ncnn1C#CC=O + OO	reverse of the oxidation of the sulfur atom with hydrogen peroxide	1.802	1.738
CSc1nc([N+](=O)[O-])nn1C#CC=O + O → CSc1ncnn1C#CC=O + O[N+](=O)[O-]	reverse of the nitration of the aromatic ring with nitric acid	0.865	0.804
CN=CC#Cn1ncnc1SC + O → CSc1ncnn1C#CC=O + CN	reverse of the imine formation with methylamine	0.312	0.248
C=O + CC#Cn1ncnc1SC → CSc1ncnn1C#CC=O + C	reverse of the exchange of groups with methane	-0.233	-0.160
CSc1nc(Cl)nn1C#CC=O + Cl → CSc1ncnn1C#CC=O + ClCl	reverse of the chlorination of the aromatic ring	1.141	1.114
O=CC#Cn1ncnc1SCCl + Cl → CSc1ncnn1C#CC=O + ClCl	reverse of the chlorination of a saturated carbon	1.048	1.006
CSc1ncnn1C#CC(=O)O + O → CSc1ncnn1C#CC=O + OO	reverse of the oxidation of the C(=O)-H group with hydrogen peroxide	3.712	3.642
CSc1ncnnc1P(CCS(=O)c1cn[nH]n1)C(O)F + O → CSc1ncnnc1P(CCSc1cn[nH]n1)C(O)F + OO	reverse of the oxidation of the sulfur atom with hydrogen peroxide	1.976	1.910
CCP(c1nncnc1SC)C(O)F + CSc1cn[nH]n1 → CSc1ncnnc1P(CCSc1cn[nH]n1)C(O)F + C	reverse of the exchange of groups with methane	-0.217	-0.051
CSc1ncnnc1P(C(O)F)C(Cl)CSc1cn[nH]n1 + Cl → CSc1ncnnc1P(CCSc1cn[nH]n1)C(O)F + ClCl	reverse of the chlorination of a saturated carbon	1.038	1.000
CSc1nc([N+](=O)[O-])nnc1P(CCSc1cn[nH]n1)C(O)F + O → CSc1ncnnc1P(CCSc1cn[nH]n1)C(O)F + O[N+](=O)[O-]	reverse of the nitration of the aromatic ring with nitric acid	0.951	0.882
CSc1ncnnc1P(CCSc1cn[nH]n1)C(=O)F + [H][H] → CSc1ncnnc1P(CCSc1cn[nH]n1)C(O)F	reverse of the loss of hydrogen from the alcohol	-0.334	0.048
OC(F)P(CCSc1cn[nH]n1)c1nncnc1SCCl + Cl → CSc1ncnnc1P(CCSc1cn[nH]n1)C(O)F + ClCl	reverse of the chlorination of a saturated carbon	1.124	1.075
CSc1nc(Cl)nnc1P(CCSc1cn[nH]n1)C(O)F + Cl → CSc1ncnnc1P(CCSc1cn[nH]n1)C(O)F + ClCl	reverse of the chlorination of the aromatic ring	1.322	1.287
CS(=O)c1ncnnc1P(CCSc1cn[nH]n1)C(O)F + O → CSc1ncnnc1P(CCSc1cn[nH]n1)C(O)F + OO	reverse of the oxidation of the sulfur atom with hydrogen peroxide	1.911	1.822
CSc1nc([N+](=O)[O-])ns1 + O → CSc1ncns1 + O[N+](=O)[O-]	reverse of the nitration of the aromatic ring with nitric acid	0.933	0.879
ClCSc1ncns1 + Cl → CSc1ncns1 + ClCl	reverse of the chlorination of a saturated carbon	1.068	1.036
CS(=O)c1ncns1 + O → CSc1ncns1 + OO	reverse of the oxidation of the sulfur atom with hydrogen peroxide	1.989	1.928
CSc1nc(Cl)ns1 + Cl → CSc1ncns1 + ClCl	reverse of the chlorination of the aromatic ring	1.190	1.168
CS(=O)c1ncon1 + O → CSc1ncon1 + OO	reverse of the oxidation of the sulfur atom with hydrogen peroxide	1.831	1.782
CSc1noc([N+](=O)[O-])n1 + O → CSc1ncon1 + O[N+](=O)[O-]	reverse of the nitration of the aromatic ring with nitric acid	0.659	0.612
ClCSc1ncon1 + Cl → CSc1ncon1 + ClCl	reverse of the chlorination of a saturated carbon	1.055	1.034
CSc1noc(Cl)n1 + Cl → CSc1ncon1 + ClCl	reverse of the chlorination of the aromatic ring	1.097	1.076